# Geometry, computed (isolated molecules, Å, at the energy minimum)

## OCc1cncc2cnc(NCOCN3CC3)cc12, C13H16N4O2

Rotational constants (GHz): 0.539, 0.325, 0.233

35
C13H16N4O2
H 2.4852 0.1752 -1.3450
C -3.0051 2.0077 0.7794
H -3.2342 2.6932 1.5862
C 2.7615 -1.4009 0.4963
H 1.5785 -0.1482 3.3555
C -2.3118 -0.6223 -2.3175
H 3.1968 -1.0450 -2.4167
C -3.8535 0.6202 -0.8158
H 2.6491 -1.6058 3.0472
H -4.7146 0.1767 -1.3051
C -0.0457 -0.4133 -2.0951
C -1.4403 0.8578 -0.6157
H -0.2310 -1.2229 1.9321
C 2.3410 -0.8120 -1.7838
C -2.5544 0.2774 -1.2571
C -1.6957 1.7645 0.4515
H 0.0943 2.9309 0.4716
N -4.0914 1.4549 0.1670
C 1.8294 -0.9811 2.7164
H 0.7133 0.9680 1.4964
N -1.1141 -0.9678 -2.7273
H 3.0694 -2.3233 1.0001
H 0.7198 0.9105 -0.5995
H 1.0806 -1.6134 -3.2139
N 1.7534 -0.6971 1.2756
H 0.8787 -2.6536 1.6369
H -0.9828 3.2086 1.8356
N 1.1768 -0.8215 -2.5981
C -0.1600 0.5002 -1.0665
O 0.1618 1.5628 2.0291
H 3.6309 -0.7457 0.3915
O 2.2581 -1.7918 -0.7482
C 0.7775 -1.6056 1.8853
H -3.1503 -1.0743 -2.8364
C -0.5710 2.4372 1.1877

## OCc1cncn1CO, C5H8N2O2

Rotational constants (GHz): 2.366, 1.631, 1.067

17
C5H8N2O2
C -2.0246 0.3935 0.1173
H 0.7727 -1.9520 -0.6030
H 1.9115 0.2443 1.0060
C 1.5883 0.5963 0.0276
C 0.1246 0.8263 -0.0193
O -0.0680 -2.3115 -0.2875
H -1.4004 -1.9227 1.1657
H 0.2619 -1.4358 1.5497
H -0.2658 2.8553 -0.7700
H 2.1015 1.5362 -0.1757
O 2.0172 -0.4235 -0.8872
H 1.7801 -0.1314 -1.7715
C -0.6232 1.9000 -0.4251
N -1.9662 1.6256 -0.3292
C -0.4891 -1.4933 0.7593
H -2.9259 -0.1655 0.3062
N -0.7946 -0.1419 0.3366

## OCc1cncnc1CCCc1cnccc1C#Cc1ccoc1, C19H17N3O2

Rotational constants (GHz): 0.335, 0.179, 0.143

41
C19H17N3O2
C -0.5308 3.4952 2.7557
H 2.8886 2.2055 -2.4749
H 2.2368 2.4610 1.5882
H -2.2716 0.7529 -0.3952
C -0.6522 1.8173 -1.3196
C 1.8667 2.0982 -2.1350
H 1.3923 -1.0749 -0.8543
H 0.5607 -3.0947 3.4478
H -1.1090 -1.1115 -0.4869
C 0.5504 -1.0626 1.6912
H -1.7899 1.7338 2.9901
N 0.8992 -5.1928 0.8378
C 0.4508 0.1219 1.9233
O -3.0127 1.8232 -1.9237
H 1.2133 -2.4198 -1.9657
C -2.0777 1.7192 -0.8564
C -0.6515 -1.4944 -1.4016
C 0.6687 -2.4565 1.3940
C 0.9119 -4.2746 -0.1300
C 0.3070 1.5079 2.1900
C 0.7762 -1.9448 -1.0858
C -0.8565 2.1835 2.7026
C 0.7712 -4.7480 2.0904
H -1.2406 -2.3607 -1.7081
N 1.2317 0.9901 -2.5198
H 0.7628 -5.5013 2.8669
H -1.7706 -0.2203 -2.7328
H -2.2595 2.4873 -0.0997
C -0.7264 -0.4318 -2.5051
C 0.6560 -3.4057 2.4178
C -0.0331 0.8392 -2.1120
C 0.1193 2.9191 -0.9847
H -2.8705 2.6657 -2.3605
N 1.3855 3.0806 -1.3798
O 0.7426 3.6934 2.3180
H -1.0589 4.3738 3.0757
C 1.2367 2.4815 1.9791
H -0.2434 -0.8069 -3.4069
H -0.2950 3.7038 -0.3595
H 1.0208 -4.6525 -1.1405
C 0.8005 -2.9000 0.0697